# Bonds broken and formed, computed (gas phase, 298.15 K, bond dissociation enthalpies in kcal/mol, ±0.5 kcal/mol)

C1CCC(C2CC2)NC1 + ClCl -> ClC1CC1 + ClC1CCCCN1: ΔH -24.6 kcal/mol
  broken: C-C in C1CCC(C2CC2)NC1 93.0, Cl-Cl in ClCl 57.8
  formed: C-Cl in ClC1CC1 91.7, C-Cl in ClC1CCCCN1 83.7

C1CCNCC1 + ClCl -> Cl + ClC1CCCNC1: ΔH -32.3 kcal/mol
  broken: H-C in C1CCNCC1 100.2, Cl-Cl in ClCl 57.8
  formed: H-Cl in Cl 103.0, C-Cl in ClC1CCCNC1 87.3

C=CC1CCCC(C(=O)OC)N1 + ClCl -> COC(=O)Cl + C=CC1CCCC(Cl)N1: ΔH -26.0 kcal/mol
  broken: C-C in C=CC1CCCC(C(=O)OC)N1 85.8, Cl-Cl in ClCl 57.8
  formed: C-Cl in COC(=O)Cl 86.0, C-Cl in C=CC1CCCC(Cl)N1 83.6

C=CC1CCCC(C(C)(C)C)N1 + C -> C=CC1CCCC(C)N1 + CC(C)C: ΔH 2.6 kcal/mol
  broken: C-C in C=CC1CCCC(C(C)(C)C)N1 78.6, C-H in C 104.7
  formed: C-C in C=CC1CCCC(C)N1 83.9, C-H in CC(C)C 96.8

C=CC1CCCC(C(C)C)N1 + Br -> C=CC1CCCC(C(C)Br)N1 + C: ΔH -1.8 kcal/mol
  broken: C-C in C=CC1CCCC(C(C)C)N1 88.0, Br-H in Br 87.2
  formed: C-Br in C=CC1CCCC(C(C)Br)N1 72.3, C-H in C 104.7

C=CC1CCCC(C=O)N1 + ClCl -> O=CCl + C=CC1CCCC(Cl)N1: ΔH -32.4 kcal/mol
  broken: C-C in C=CC1CCCC(C=O)N1 76.3, Cl-Cl in ClCl 57.8
  formed: C-Cl in O=CCl 82.9, C-Cl in C=CC1CCCC(Cl)N1 83.6